Enthalpies of homolysis, calculated (isolated molecules, 298.15 K, some bonds left out, from a machine-learned potential, ±2 kJ/mol)

FC1CCCC(c2ccccc2)O1

| bond | radicals formed | enthalpy of homolysis (kJ/mol) |
| --- | --- | --- |
| C-H | FC1CCC[C](c2ccccc2)O1 + [H] | 360.7 |
| C-H | F[C]1CCCC(c2ccccc2)O1 + [H] | 413.5 |
| C-H | FC1C[CH]CC(c2ccccc2)O1 + [H] | 416.8 |
| C-H | FC1[CH]CCC(c2ccccc2)O1 + [H] | 421.6 |
| C-H | FC1CC[CH]C(c2ccccc2)O1 + [H] | 422.0 |
| C-C | FC1CCC[CH]O1 + [c]1ccccc1 | 425.1 |
| C-H | FC1CCCC(c2c[c]ccc2)O1 + [H] | 470.7 |
| C-H | FC1CCCC(c2[c]cccc2)O1 + [H] | 470.8 |
| C-H | FC1CCCC(c2cc[c]cc2)O1 + [H] | 472.2 |
| C-F | [F] + [CH]1CCCC(c2ccccc2)O1 | 495.3 |

N#CC1CCCC(Br)O1

| bond | radicals formed | enthalpy of homolysis (kJ/mol) |
| --- | --- | --- |
| C-Br | N#CC1CCC[CH]O1 + [Br] | 295.4 |
| C-H | N#C[C]1CCCC(Br)O1 + [H] | 373.7 |
| C-H | N#CC1CCC[C](Br)O1 + [H] | 411.9 |
| C-H | N#CC1C[CH]CC(Br)O1 + [H] | 418.4 |
| C-H | N#CC1[CH]CCC(Br)O1 + [H] | 424.0 |
| C-C | [C]#N + BrC1CCC[CH]O1 | 479.0 |

N#CC1CCCC(C(=O)O)O1

| bond | radicals formed | enthalpy of homolysis (kJ/mol) |
| --- | --- | --- |
| C-C | N#CC1CCC[CH]O1 + O=[C]O | 369.6 |
| C-H | N#C[C]1CCCC(C(=O)O)O1 + [H] | 374.3 |
| C-H | N#CC1C[CH]CC(C(=O)O)O1 + [H] | 418.4 |
| C-H | N#CC1CC[CH]C(C(=O)O)O1 + [H] | 423.8 |
| C-H | N#CC1[CH]CCC(C(=O)O)O1 + [H] | 424.3 |
| C-O | N#CC1CCCC([C]=O)O1 + [OH] | 458.6 |
| C-C | [C]#N + O=C(O)C1CCC[CH]O1 | 477.2 |